## Calculated conformers (isolated molecules, atoms numbered as in the SMILES, hydrogens last, ±0.004 eV)

### NC(=O)C[C@H](C=O)[C@H]1CO1

conformer: shape | relative energy (eV)
1: H11-N1-C2-O3 -170°; N1-C2-C4-C5 -86°; C2-C4-C5-C6 78°; C4-C5-C6-O7 5°; C4-C5-C8-C9 99°; hydrogen bond N1-H···O7 2.16 Å | 0.000
2: H11-N1-C2-O3 162°; N1-C2-C4-C5 99°; C2-C4-C5-C6 -75°; C4-C5-C6-O7 -10°; C4-C5-C8-C9 84°; hydrogen bond N1-H···O7 2.29 Å | 0.023
3: H11-N1-C2-O3 173°; N1-C2-C4-C5 153°; C2-C4-C5-C6 60°; C4-C5-C6-O7 -152°; C4-C5-C8-C9 -134° | 0.033
4: H11-N1-C2-O3 10°; N1-C2-C4-C5 153°; C2-C4-C5-C6 -65°; C4-C5-C6-O7 -19°; C4-C5-C8-C9 84° | 0.035
5: H11-N1-C2-O3 9°; N1-C2-C4-C5 101°; C2-C4-C5-C6 66°; C4-C5-C6-O7 -138°; C4-C5-C8-C9 -121° | 0.046

### NC(=O)C[C@H](C=O)[C@@H]1CO1

1: H11-N1-C2-O3 -168°; N1-C2-C4-C5 -86°; C2-C4-C5-C6 79°; C4-C5-C6-O7 2°; C4-C5-C8-C9 -95°; hydrogen bond N1-H···O7 2.14 Å | 0.000
2: H11-N1-C2-O3 163°; N1-C2-C4-C5 93°; C2-C4-C5-C6 -80°; C4-C5-C6-O7 0°; C4-C5-C8-C9 -97°; hydrogen bond N1-H···O7 2.21 Å | 0.008
3: H11-N1-C2-O3 8°; N1-C2-C4-C5 -157°; C2-C4-C5-C6 -162°; C4-C5-C6-O7 6°; C4-C5-C8-C9 -96° | 0.012
4: H11-N1-C2-O3 -165°; N1-C2-C4-C5 -85°; C2-C4-C5-C6 -145°; C4-C5-C6-O7 -124°; C4-C5-C8-C9 50°; hydrogen bond N1-H···O10 2.02 Å | 0.065

### NC[C@H](C=O)C(F)(F)F

1: H10-N1-C2-C3 -165°; N1-C2-C3-C4 -69°; C2-C3-C4-O5 4°; C2-C3-C6-F7 -179° | 0.000
2: H10-N1-C2-C3 -61°; N1-C2-C3-C4 59°; C2-C3-C4-O5 16°; C2-C3-C6-F7 -51° | 0.048
3: H10-N1-C2-C3 167°; N1-C2-C3-C4 -156°; C2-C3-C4-O5 15°; C2-C3-C6-F7 -173° | 0.051
4: H10-N1-C2-C3 56°; N1-C2-C3-C4 -67°; C2-C3-C4-O5 85°; C2-C3-C6-F7 177° | 0.056
5: H10-N1-C2-C3 -87°; N1-C2-C3-C4 -74°; C2-C3-C4-O5 -23°; C2-C3-C6-F7 56° | 0.098

### NC[C@H](C=O)CC(=O)O

1: H10-N1-C2-C3 164°; N1-C2-C3-C4 65°; C2-C3-C4-O5 5°; C2-C3-C6-C7 -75°; C3-C6-C7-O8 -9° | 0.000
2: H10-N1-C2-C3 179°; N1-C2-C3-C4 77°; C2-C3-C4-O5 -13°; C2-C3-C6-C7 -53°; C3-C6-C7-O8 -103°; hydrogen bond O9-H···N1 1.84 Å | 0.001
3: H10-N1-C2-C3 170°; N1-C2-C3-C4 -69°; C2-C3-C4-O5 -135°; C2-C3-C6-C7 -74°; C3-C6-C7-O8 -10° | 0.043
4: H10-N1-C2-C3 178°; N1-C2-C3-C4 70°; C2-C3-C4-O5 -112°; C2-C3-C6-C7 -170°; C3-C6-C7-O8 11° | 0.048
5: H10-N1-C2-C3 165°; N1-C2-C3-C4 -176°; C2-C3-C4-O5 -116°; C2-C3-C6-C7 45°; C3-C6-C7-O8 -102°; hydrogen bond O9-H···O5 1.88 Å | 0.053